# Conformers, calculated (gas phase, atoms numbered as in the SMILES, hydrogens last, machine-learned potential, ±0.1 kcal/mol)

## CC(C)(C)NC(=O)[C@@H]1CC[C@@H]1NC(=O)C1C[C@H]2CCCC[C@@H]2C1

| conformer | shape | energy above the lowest (kcal/mol) |
| --- | --- | --- |
| 1 | C1-C2-N5-C6 177°; C2-N5-C6-O7 -1°; N5-C6-C8-C9 -177°; C10-C11-N12-C13 -177°; C11-N12-C13-O14 8°; C16 on C17 equatorial; C23 on C22 equatorial; hydrogen bond N5-H···O14 2.18 Å | 0.00 |
| 2 | C1-C2-N5-C6 -61°; C2-N5-C6-O7 -1°; N5-C6-C8-C9 -115°; C10-C11-N12-C13 125°; C11-N12-C13-O14 0°; C16 on C17 equatorial; C23 on C22 equatorial; hydrogen bond N12-H···O7 2.19 Å | 1.13 |
| 3 | C1-C2-N5-C6 -67°; C2-N5-C6-O7 7°; N5-C6-C8-C9 -158°; C10-C11-N12-C13 160°; C11-N12-C13-O14 165°; C16 on C17 equatorial; C23 on C22 equatorial | 2.62 |
| 4 | C1-C2-N5-C6 -60°; C2-N5-C6-O7 -1°; N5-C6-C8-C9 -11°; C10-C11-N12-C13 69°; C11-N12-C13-O14 -1°; C16 on C17 equatorial; C23 on C22 equatorial; hydrogen bond N12-H···O7 2.07 Å | 3.09 |

## CC(C)(C)NC(=O)[C@@H]1CC[C@H]1NC(=O)C1C[C@@H]2CCCC[C@H]2C1

| conformer | shape | energy above the lowest (kcal/mol) |
| --- | --- | --- |
| 1 | C1-C2-N5-C6 -61°; C2-N5-C6-O7 -1°; N5-C6-C8-C9 134°; C10-C11-N12-C13 -167°; C11-N12-C13-O14 2°; C16 on C17 equatorial; C23 on C22 equatorial; hydrogen bond N5-H···O14 1.90 Å | 0.00 |
| 2 | C1-C2-N5-C6 62°; C2-N5-C6-O7 -1°; N5-C6-C8-C9 135°; C10-C11-N12-C13 -165°; C11-N12-C13-O14 -2°; C16 on C17 equatorial; C23 on C22 equatorial; hydrogen bond N5-H···O14 1.90 Å | 0.12 |
| 3 | C1-C2-N5-C6 -179°; C2-N5-C6-O7 1°; N5-C6-C8-C9 138°; C10-C11-N12-C13 -164°; C11-N12-C13-O14 -3°; C16 on C17 equatorial; C23 on C22 equatorial; hydrogen bond N5-H···O14 1.90 Å | 0.22 |
| 4 | C1-C2-N5-C6 180°; C2-N5-C6-O7 -2°; N5-C6-C8-C9 132°; C10-C11-N12-C13 -168°; C11-N12-C13-O14 1°; C16 on C17 equatorial; C23 on C22 equatorial; hydrogen bond N5-H···O14 1.90 Å | 1.76 |
| 5 | C1-C2-N5-C6 61°; C2-N5-C6-O7 0°; N5-C6-C8-C9 -124°; C10-C11-N12-C13 57°; C11-N12-C13-O14 -1°; C16 on C17 equatorial; C23 on C22 equatorial | 5.45 |

## CC(C)(C)NC(=O)c1nc(O)c([C@@H](N)/C=N/O)cc1C(=O)O

| conformer | shape | energy above the lowest (kcal/mol) |
| --- | --- | --- |
| 1 | C1-C2-N5-C6 62°; C2-N5-C6-O7 0°; N5-C6-C8-N9 5°; N9-C10-O11-H33 2°; C10-C12-C13-N14 86°; hydrogen bond N5-H···N9 2.04 Å; hydrogen bond O22-H···O7 1.51 Å | 0.00 |
| 2 | C1-C2-N5-C6 179°; C2-N5-C6-O7 2°; N5-C6-C8-N9 9°; N9-C10-O11-H33 0°; C10-C12-C13-N14 157° | 3.08 |
| 3 | C1-C2-N5-C6 59°; C2-N5-C6-O7 3°; N5-C6-C8-N9 11°; N9-C10-O11-H33 -168°; C10-C12-C13-N14 -44°; hydrogen bond O11-H···N14 1.85 Å | 3.17 |
| 4 | C1-C2-N5-C6 61°; C2-N5-C6-O7 -3°; N5-C6-C8-N9 -15°; N9-C10-O11-H33 -1°; C10-C12-C13-N14 157° | 3.29 |
| 5 | C1-C2-N5-C6 62°; C2-N5-C6-O7 -4°; N5-C6-C8-N9 -16°; N9-C10-O11-H33 -162°; C10-C12-C13-N14 169°; hydrogen bond O11-H···N16 1.99 Å | 4.92 |

## CC(C)(C)NC(=O)c1nc(O)c([C@@H](N)/C=N\O)cc1C(=O)O

| conformer | shape | energy above the lowest (kcal/mol) |
| --- | --- | --- |
| 1 | C1-C2-N5-C6 -179°; C2-N5-C6-O7 1°; N5-C6-C8-N9 6°; N9-C10-O11-H33 -165°; C10-C12-C13-N14 -43°; hydrogen bond N5-H···N9 2.01 Å; hydrogen bond O11-H···N14 1.80 Å; hydrogen bond N14-H···O17 2.27 Å; hydrogen bond O22-H···O7 1.51 Å | 0.00 |
| 2 | C1-C2-N5-C6 -180°; C2-N5-C6-O7 0°; N5-C6-C8-N9 7°; N9-C10-O11-H33 0°; C10-C12-C13-N14 167°; hydrogen bond N5-H···N9 2.05 Å; hydrogen bond O22-H···O7 1.51 Å | 6.40 |
| 3 | C1-C2-N5-C6 -60°; C2-N5-C6-O7 -2°; N5-C6-C8-N9 -6°; N9-C10-O11-H33 164°; C10-C12-C13-N14 46°; hydrogen bond O11-H···N14 1.82 Å | 6.62 |
| 4 | C1-C2-N5-C6 60°; C2-N5-C6-O7 3°; N5-C6-C8-N9 15°; N9-C10-O11-H33 -1°; C10-C12-C13-N14 68° | 8.03 |
| 5 | C1-C2-N5-C6 59°; C2-N5-C6-O7 2°; N5-C6-C8-N9 9°; N9-C10-O11-H33 -168°; C10-C12-C13-N14 160°; hydrogen bond O11-H···O17 1.83 Å | 8.05 |

## CC(C)(C)NC(=O)n1nnc2c1[C@@H](CN)O[C@@H](S(C)(=O)=O)C2

| conformer | shape | energy above the lowest (kcal/mol) |
| --- | --- | --- |
| 1 | C1-C2-N5-C6 60°; C2-N5-C6-O7 2°; N5-C6-N8-N9 8°; C12-C13-C14-N15 53°; C13-C14-N15-H36 52° | 0.00 |
| 2 | C1-C2-N5-C6 59°; C2-N5-C6-O7 3°; N5-C6-N8-N9 10°; C12-C13-C14-N15 -179°; C13-C14-N15-H36 -65° | 0.89 |
| 3 | C1-C2-N5-C6 -62°; C2-N5-C6-O7 4°; N5-C6-N8-N9 12°; C12-C13-C14-N15 51°; C13-C14-N15-H36 -174° | 2.29 |
| 4 | C1-C2-N5-C6 61°; C2-N5-C6-O7 -2°; N5-C6-N8-N9 -1°; C12-C13-C14-N15 -60°; C13-C14-N15-H36 73° | 3.06 |
| 5 | C1-C2-N5-C6 -63°; C2-N5-C6-O7 4°; N5-C6-N8-N9 16°; C12-C13-C14-N15 -59°; C13-C14-N15-H36 70° | 3.28 |

## CC(C)(C)N[C@@H](Cl)[C@H](N)n1ncc([N+](=O)[O-])n1

| conformer | shape | energy above the lowest (kcal/mol) |
| --- | --- | --- |
| 1 | C1-C2-N5-C6 -86°; C2-N5-C6-Cl7 68°; N5-C6-C8-N9 -60°; C6-C8-N9-H30 -67°; C6-C8-N10-N11 -57° | 0.00 |
| 2 | C1-C2-N5-C6 35°; C2-N5-C6-Cl7 67°; N5-C6-C8-N9 -60°; C6-C8-N9-H30 173°; C6-C8-N10-N11 118° | 0.16 |
| 3 | C1-C2-N5-C6 39°; C2-N5-C6-Cl7 71°; N5-C6-C8-N9 57°; C6-C8-N9-H30 178°; C6-C8-N10-N11 53°; hydrogen bond N5-H···N11 2.19 Å | 1.12 |
| 4 | C1-C2-N5-C6 68°; C2-N5-C6-Cl7 85°; N5-C6-C8-N9 177°; C6-C8-N9-H30 -56°; C6-C8-N10-N11 65° | 3.74 |